# Geometry and vibrations, computed (isolated molecules, Å, at the energy minimum)

## O=[N+]([O-])[C@@H]1CC[C@@H]2CC[C@](Cl)(/N=C/[C@@H]3CCNC3)[C@H]21, C13H20ClN3O2

Harmonic vibrations (cm^-1): 9, 30, 39, 45, 66, 67, 107, 127, 145, 168, 172, 223, 283, 292, 311, 328, 338, 365, 410, 443, 473, 488, 550, 568, 588, 616, 641, 664, 698, 726, 741, 800, 818, 825, 878, 895, 924, 929, 942, 949, 952, 964, 970, 988, 1000, 1019, 1026, 1040, 1052, 1085, 1095, 1108, 1131, 1139, 1143, 1161, 1173, 1195, 1202, 1218, 1229, 1239, 1245, 1256, 1256, 1292, 1298, 1305, 1309, 1316, 1326, 1331, 1342, 1346, 1358, 1370, 1394, 1402, 1407, 1413, 1419, 1444, 1483, 1485, 1489, 1508, 1511, 1521, 1533, 1606, 1735, 2976, 2983, 3020, 3036, 3052, 3055, 3056, 3069, 3079, 3079, 3083, 3090, 3100, 3112, 3115, 3134, 3140, 3141, 3148, 3536
Zero-point energy: 9.021 eV
Entropy at 298.15 K (vibrations below 60 cm^-1 counted as 60): 571.9 J/(mol K)
Rotational constants (GHz): 0.529, 0.269, 0.222

39
O=[N+]([O-])[C@@H]1CC[C@@H]2CC[C@](Cl)(/N=C/[C@@H]3CCNC3)[C@H]21
N -1.72 0.81 -1.07
Cl 2.19 1.86 -0.01
H 0.31 0.02 4.06
C 1.59 0.08 -2.55
C -0.29 -0.03 3.15
H 0.26 -1.10 -3.76
H 3.60 -0.82 -2.56
C -0.53 0.89 -3.32
H -0.42 1.85 -3.81
C 2.68 -0.80 -0.55
N -2.65 0.03 3.43
N 0.81 -0.31 1.00
H 2.51 -1.75 -0.05
H -3.50 0.48 3.14
C 1.52 0.15 -0.14
H 2.06 1.06 -2.61
H -1.42 1.60 4.11
H 2.27 -1.96 -2.36
C 0.57 0.42 2.01
C -0.91 -1.43 2.98
C 0.63 0.09 -1.37
H 1.05 0.18 -4.68
O -2.08 1.61 -0.22
C -0.43 1.09 -1.78
H 3.63 -0.40 -0.20
H -2.40 -0.89 1.51
H -0.89 -1.96 3.93
C -2.35 -1.13 2.58
H 0.15 -0.90 -1.33
H -1.50 0.48 -3.58
H 0.95 1.45 2.07
C 0.62 -0.08 -3.71
H -1.58 1.53 2.35
O -2.31 -0.23 -1.35
C 2.62 -0.96 -2.10
C -1.51 0.93 3.26
H -0.38 -2.01 2.23
H -3.03 -1.95 2.80
H -0.16 2.10 -1.50

## O=[N+]([O-])[C@@H]1CC[C@H]2CC[C@](Cl)(/N=C/[C@@H]3CCNC3)[C@H]21, C13H20ClN3O2

Harmonic vibrations (cm^-1): 18, 21, 36, 38, 51, 81, 112, 154, 157, 176, 207, 247, 268, 284, 316, 326, 357, 376, 392, 410, 476, 506, 542, 556, 604, 627, 636, 638, 696, 737, 771, 819, 832, 852, 858, 888, 904, 934, 935, 947, 952, 965, 972, 985, 993, 1006, 1011, 1040, 1047, 1070, 1075, 1098, 1109, 1131, 1139, 1156, 1169, 1176, 1208, 1224, 1230, 1241, 1250, 1278, 1285, 1297, 1300, 1315, 1317, 1318, 1323, 1339, 1343, 1346, 1347, 1357, 1369, 1376, 1386, 1408, 1409, 1468, 1488, 1497, 1499, 1500, 1506, 1509, 1515, 1606, 1732, 3028, 3047, 3052, 3054, 3057, 3060, 3062, 3065, 3068, 3088, 3091, 3108, 3112, 3118, 3120, 3124, 3125, 3129, 3152, 3502
Zero-point energy: 9.028 eV
Entropy at 298.15 K (vibrations below 60 cm^-1 counted as 60): 567.8 J/(mol K)
Rotational constants (GHz): 0.559, 0.226, 0.183

39
O=[N+]([O-])[C@@H]1CC[C@H]2CC[C@](Cl)(/N=C/[C@@H]3CCNC3)[C@H]21
C -1.03 -2.60 -0.47
H 3.96 -0.26 -0.96
H -0.94 -2.97 0.56
H 4.40 -1.32 0.39
C -3.52 1.11 -0.50
C 4.30 1.93 0.53
O -2.31 1.83 2.02
H 1.56 0.25 -1.05
H -2.58 -2.47 -1.98
H -3.38 -0.27 -2.16
H 4.23 2.29 -0.50
C -2.50 -2.53 -0.89
C -3.79 -0.25 -1.15
C 2.90 1.60 1.07
H -0.41 -3.21 -1.11
H -3.75 1.96 -1.14
C -0.58 -1.14 -0.44
C -2.03 1.03 -0.15
C -1.78 -0.44 0.21
Cl -0.43 -0.63 -2.21
H 4.82 2.70 1.11
N -1.66 1.92 0.99
H -4.08 1.21 0.43
H 2.83 1.79 2.14
H 5.36 0.48 1.47
C 4.07 -0.31 0.13
N 5.06 0.68 0.53
H -4.86 -0.46 -1.22
C 2.74 0.08 0.80
H -1.40 1.36 -0.97
N 0.60 -0.93 0.33
H -3.64 -1.45 0.62
H -3.06 -3.41 -0.57
C 1.56 -0.21 -0.06
H -1.63 -0.54 1.28
H 2.12 2.19 0.59
O -0.71 2.68 0.83
H 2.61 -0.46 1.74
C -3.03 -1.23 -0.25